Reaction thermochemistry (calculated, gas phase, 298.15 K, ±0.6 kcal/mol)

reaction	heat of reaction (kcal/mol)	Gibbs energy of reaction (kcal/mol)	log10 K
C1=CC(C2CO2)C1 + Cl (hydrogen chloride) ⇌ ClC1CC(C2CO2)C1	-21.1	-10.1	7.4
C1=CC(C2CO2)C1 + BrBr (bromine) ⇌ BrC1CC(C2CO2)C1Br	-36.2	-24.6	18.1
C1=CC(C2CO2)C1 + O (water) ⇌ OCC(O)C1C=CC1	-22.9	-12.1	8.9
C1=CC(C2CO2)C1 + Cl (hydrogen chloride) ⇌ ClC1CCC1C1CO1	-22.1	-11.0	8.1
C1=CC(C2CO2)C1 + ClCl (chlorine) ⇌ ClC1(C2CO2)C=CC1 + Cl (hydrogen chloride)	-31.7	-30.7	22.5
C1=CC(C2CO2)C1 + O (water) ⇌ OC1CC(C2CO2)C1	-16.6	-5.0	3.7
C1=CC(C2CO2)C1 + Br (hydrogen bromide) ⇌ BrC1CC(C2CO2)C1	-22.8	-11.8	8.6
C1=CC(C2CO2)C1 + O (water) ⇌ OC1CCC1C1CO1	-16.6	-5.1	3.8
C1=CC(Oc2ccccc2)C1 + O (water) ⇌ OC1CCC1Oc1ccccc1	-17.0	-5.5	4.0
C1=CC(Oc2ccccc2)C1 + O[N+](=O)[O-] (nitric acid) ⇌ O=[N+]([O-])c1cccc(OC2C=CC2)c1 + O (water)	-31.2	-29.8	21.9
C1=CC(Oc2ccccc2)C1 + Br (hydrogen bromide) ⇌ BrC1CC(Oc2ccccc2)C1	-22.5	-11.5	8.4
C1=CC(Oc2ccccc2)C1 + ClCl (chlorine) ⇌ Clc1ccc(OC2C=CC2)cc1 + Cl (hydrogen chloride)	-29.1	-28.6	20.9
C1=CC(Oc2ccccc2)C1 + BrBr (bromine) ⇌ BrC1CC(Oc2ccccc2)C1Br	-34.4	-22.7	16.6
C1=CC(Oc2ccccc2)C1 + Cl (hydrogen chloride) ⇌ ClC1CC(Oc2ccccc2)C1	-20.8	-9.9	7.2
C1=CC(Oc2ccccc2)C1 + O[N+](=O)[O-] (nitric acid) ⇌ O=[N+]([O-])c1ccc(OC2C=CC2)cc1 + O (water)	-31.8	-30.3	22.2
C1=CC(Oc2ccccc2)C1 + ClCl (chlorine) ⇌ ClC1C=CC1Oc1ccccc1 + Cl (hydrogen chloride)	-31.6	-31.1	22.8
C1=CC(c2ccccc2)C1 + Br (hydrogen bromide) ⇌ BrC1CC(c2ccccc2)C1	-22.4	-11.3	8.3
C1=CC(c2ccccc2)C1 + Cl (hydrogen chloride) ⇌ ClC1CC(c2ccccc2)C1	-20.6	-9.7	7.1
C1=CC(c2ccccc2)C1 + ClCl (chlorine) ⇌ ClC1(c2ccccc2)C=CC1 + Cl (hydrogen chloride)	-30.5	-29.8	21.8
C1=CC(c2ccccc2)C1 + Br (hydrogen bromide) ⇌ BrC1CCC1c1ccccc1	-22.8	-11.8	8.6
C1=CC(c2ccccc2)C1 + O[N+](=O)[O-] (nitric acid) ⇌ O=[N+]([O-])c1ccccc1C1C=CC1 + O (water)	-28.7	-27.0	19.8
C1=CC(c2ccccc2)C1 + O (water) ⇌ OC1CCC1c1ccccc1	-16.0	-4.7	3.4
C1=CC(c2ccccc2)C1 + ClCl (chlorine) ⇌ Clc1ccccc1C1C=CC1 + Cl (hydrogen chloride)	-30.0	-29.4	21.5
C1=CC(c2ccccc2)C1 + ClCl (chlorine) ⇌ Clc1ccc(C2C=CC2)cc1 + Cl (hydrogen chloride)	-29.6	-29.1	21.4
C1=CC(c2ccco2)C1 + [H][H] (hydrogen) ⇌ c1coc(C2CCC2)c1 (2-cyclobutylfuran)	-33.3	-24.4	17.9
C1=CC(c2ccco2)C1 + O (water) ⇌ OC1CC(c2ccco2)C1	-15.0	-3.2	2.3
C1=CC(c2ccco2)C1 + Br (hydrogen bromide) ⇌ BrC1CCC1c1ccco1	-23.4	-12.5	9.1
C1=CC(c2ccco2)C1 + O[N+](=O)[O-] (nitric acid) ⇌ O=[N+]([O-])c1coc(C2C=CC2)c1 + O (water)	-28.0	-26.7	19.5
C1=CC(c2ccco2)C1 + BrBr (bromine) ⇌ BrC1CC(c2ccco2)C1Br	-35.6	-24.2	17.7
C1=CC(c2ccco2)C1 + Br (hydrogen bromide) ⇌ BrC1CC(c2ccco2)C1	-22.8	-11.7	8.6
C1=CC(c2ccco2)C1 + Cl (hydrogen chloride) ⇌ ClC1CCC1c1ccco1	-20.1	-9.2	6.7
C1=CC(c2ccco2)C1 + ClCl (chlorine) ⇌ Clc1ccoc1C1C=CC1 + Cl (hydrogen chloride)	-25.6	-25.0	18.3